**Bonds broken and formed (computed, isolated molecules, 298.15 K, bond dissociation enthalpies in kJ/mol, ±2 kJ/mol)**

NC(=O)C1CCC(Cl)C1 + [H][H] -> N + O=CC1CCC(Cl)C1: ΔH 26 kJ/mol
  broken: N-C in NC(=O)C1CCC(Cl)C1 416, H-H in [H][H] 435
  formed: N-H in N 449, C-H in O=CC1CCC(Cl)C1 376

NC(=O)C1CCC(O)C1 + C -> CC1CCC(C(N)=O)C1 + O: ΔH -16 kJ/mol
  broken: C-O in NC(=O)C1CCC(O)C1 407, C-H in C 438
  formed: C-C in CC1CCC(C(N)=O)C1 365, O-H in O 496